Geometry, calculated (isolated molecules, Å, at the energy minimum):

28
C7H10N6O4S
N 3.29 -3.11 0.13
O 4.21 -2.20 -0.39
H -1.17 0.01 2.59
N 2.26 -2.47 0.46
H 0.40 3.20 -0.95
H -3.23 1.20 3.02
C 1.59 0.03 0.45
O 2.12 1.08 0.74
C -1.52 0.77 1.90
H -2.33 -0.79 -0.13
N 0.23 -0.16 0.42
O 0.79 -0.61 -2.21
O -1.14 -1.56 -2.49
H -3.03 2.17 1.45
H -2.03 -2.40 -0.20
C 2.49 -1.14 0.16
N -1.70 -1.52 0.17
N 3.67 -0.96 -0.35
C -0.38 -1.28 -0.22
N -0.25 -1.10 -1.80
C -0.59 1.03 0.74
H 0.22 -2.17 -0.07
H -0.50 2.92 -2.46
H 0.15 1.78 1.04
H 0.65 1.70 -1.88
S -1.46 1.70 -0.70
C -0.08 2.45 -1.58
C -2.65 1.42 2.13

Structure: C=C[C@H](SC)N(C(=O)c1nnon1)[C@@H](N)[N+](=O)[O-]

32
C12H14F3NO2
C 2.65 -1.29 0.41
H 3.42 1.92 1.17
N -2.79 2.21 -1.31
H -1.16 1.14 0.47
O -1.47 -0.88 0.17
C 2.83 1.07 0.87
C 1.30 -1.13 0.13
C -2.34 1.01 -2.01
O -3.15 0.30 1.09
C -2.65 -0.75 0.79
H 1.01 2.20 0.67
H 3.11 -2.27 0.35
C -0.91 0.66 -1.61
F 5.18 -1.57 1.48
H -0.27 1.51 -1.84
C 3.41 -0.19 0.78
C -3.27 -2.10 1.02
H -0.56 -0.20 -2.19
F 5.33 0.53 1.95
C -0.74 0.34 -0.14
H 0.70 -1.99 -0.15
H -2.36 1.20 -3.08
C 4.88 -0.35 1.04
H -4.12 -1.99 1.68
H -2.54 -2.78 1.45
H -3.09 1.98 -0.38
H -3.59 -2.51 0.07
F 5.60 -0.15 -0.08
C 1.48 1.22 0.59
C 0.70 0.12 0.22
H -2.99 0.14 -1.83
H -3.58 2.61 -1.79

Structure: CC(=O)O[C@H](CCN)c1ccc(C(F)(F)F)cc1

22
C7H12BrNS
C -0.45 -0.94 -0.82
C -1.15 -1.94 -1.73
H 1.49 3.26 -0.18
H -1.08 1.25 1.01
H 1.11 0.97 2.44
H 1.73 1.61 -1.75
H 0.59 -1.22 -0.69
H 2.58 1.32 0.46
H 1.33 -0.51 1.55
H -1.21 -2.91 -1.25
N 0.83 2.52 0.01
S -0.48 0.67 -1.66
H -2.20 -0.80 0.42
C 1.50 1.28 0.40
H -1.07 0.19 2.41
C 0.98 1.45 -0.99
C -0.65 0.33 1.41
C -1.12 -0.83 0.54
C 0.86 0.47 1.50
Br -0.80 -2.52 1.52
H -2.17 -1.61 -1.95
H -0.62 -2.04 -2.67

Structure: C[C@H]1S[C@H]2N[C@H]2CC[C@@H]1Br